# Enthalpies of isomers (computed, gas phase, 298.15 K)

## C5H10BrNO2 (±0.4 kcal/mol)

isomer: ΔH relative to the lowest isomer listed (kcal/mol)
NC[C@@H](O)CC(=O)CBr: 0.0
CN(C)CC(=O)[C@@H](O)Br: 10.6

## C7H11O4P (±0.5 kcal/mol)

COP(=O)(Cc1ccco1)OC: 0.0
COP(OC)OCc1ccco1: 34.4

## C9H15NO2 (±0.2 kcal/mol)

O=[N+]([O-])[C@H]1CC[C@H](C2CC2)CC1: 0.0
O=[N+]([O-])[C@H]1CC[C@@H](C2CC2)CC1: 1.9

## C8H8F3NS (±0.6 kcal/mol)

NCc1cc(S)cc(C(F)(F)F)c1: 0.0
NCSc1cccc(C(F)(F)F)c1: 1.3
NCc1ccc(S)c(C(F)(F)F)c1: 2.1
NCc1cccc(S)c1C(F)(F)F: 6.2
C/N=C(\Cc1cccs1)C(F)(F)F: 20.2